Geometry and vibrations of C[P@@H]c1ccc(C(F)(F)F)cc1, C8H8F3P (calculated, isolated molecules, Å, at the energy minimum)

Frequencies (harmonic, cm-1): 3, 18, 62, 132, 155, 187, 244, 273, 277, 397, 402, 412, 484, 509, 584, 605, 642, 692, 711, 723, 745, 794, 845, 858, 875, 918, 977, 992, 1026, 1038, 1086, 1127, 1134, 1178, 1206, 1211, 1310, 1324, 1342, 1358, 1428, 1474, 1478, 1541, 1613, 1656, 2410, 3043, 3132, 3141, 3172, 3185, 3209, 3211
Zero-point energy: 374 kJ/mol
Entropy at 298.15 K (vibrations below 60 cm^-1 counted as 60): 449.4 J/(mol K)
Rotational constants (GHz): 2.307, 0.355, 0.341

20
C8H8F3P
C 2.72 0.12 -2.13
P 0.96 0.13 -2.69
C 0.12 0.05 -1.07
C -0.50 1.16 -0.48
C -1.15 1.05 0.74
C -1.18 -0.18 1.39
C -1.90 -0.31 2.70
F -1.38 -1.28 3.47
F -3.20 -0.62 2.52
F -1.87 0.82 3.41
C -0.57 -1.30 0.82
C 0.06 -1.18 -0.41
H 3.36 0.33 -2.99
H 2.96 -0.88 -1.77
H 2.91 0.84 -1.34
H 0.83 1.52 -2.86
H -0.46 2.12 -0.97
H -1.61 1.91 1.19
H -0.60 -2.25 1.33
H 0.51 -2.05 -0.86